**Conformers, calculated (gas phase, atoms numbered as in the SMILES, hydrogens last, ±0.4 kJ/mol)**

CC(C)C[C@@H](O)[C@@H](O)B(O)O

| conformer | shape | energy above the lowest (kJ/mol) |
| --- | --- | --- |
| 1 | C1-C2-C4-C5 180°; C2-C4-C5-O6 58°; C4-C5-O6-H22 -48°; C4-C5-C7-O8 -65°; C5-C7-O8-H24 -48°; hydrogen bond O8-H···O6 2.25 Å; hydrogen bond O11-H···O8 2.12 Å | 0.00 |
| 2 | C1-C2-C4-C5 -63°; C2-C4-C5-O6 83°; C4-C5-O6-H22 171°; C4-C5-C7-O8 177°; C5-C7-O8-H24 -70°; hydrogen bond O11-H···O8 2.09 Å | 20.97 |
| 3 | C1-C2-C4-C5 -179°; C2-C4-C5-O6 53°; C4-C5-O6-H22 50°; C4-C5-C7-O8 56°; C5-C7-O8-H24 -71°; hydrogen bond O11-H···O6 1.90 Å | 22.12 |
| 4 | C1-C2-C4-C5 -57°; C2-C4-C5-O6 -176°; C4-C5-O6-H22 -179°; C4-C5-C7-O8 175°; C5-C7-O8-H24 131°; hydrogen bond O8-H···O10 2.11 Å | 24.97 |
| 5 | C1-C2-C4-C5 97°; C2-C4-C5-O6 -180°; C4-C5-O6-H22 -41°; C4-C5-C7-O8 -53°; C5-C7-O8-H24 -53° | 45.10 |

CC(C)C[C@@H](O)[C@H](O)B(O)O

| conformer | shape | energy above the lowest (kJ/mol) |
| --- | --- | --- |
| 1 | C1-C2-C4-C5 64°; C2-C4-C5-O6 58°; C4-C5-O6-H22 70°; C4-C5-C7-O8 64°; C5-C7-O8-H24 67°; hydrogen bond O6-H···O11 2.13 Å; hydrogen bond O10-H···O8 2.14 Å | 0.00 |
| 2 | C1-C2-C4-C5 -67°; C2-C4-C5-O6 75°; C4-C5-O6-H22 68°; C4-C5-C7-O8 64°; C5-C7-O8-H24 67°; hydrogen bond O6-H···O11 2.13 Å; hydrogen bond O10-H···O8 2.15 Å | 3.53 |
| 3 | C1-C2-C4-C5 61°; C2-C4-C5-O6 142°; C4-C5-O6-H22 71°; C4-C5-C7-O8 -63°; C5-C7-O8-H24 -173°; hydrogen bond O10-H···O6 1.92 Å | 11.23 |
| 4 | C1-C2-C4-C5 -179°; C2-C4-C5-O6 57°; C4-C5-O6-H22 -48°; C4-C5-C7-O8 -62°; C5-C7-O8-H24 -43°; hydrogen bond O8-H···O6 2.21 Å; hydrogen bond O10-H···O8 2.18 Å | 15.32 |

CC(C)C[C@@H](O)[C@H](O)C1CC1

| conformer | shape | energy above the lowest (kJ/mol) |
| --- | --- | --- |
| 1 | C1-C2-C4-C5 61°; C2-C4-C5-O6 55°; C4-C5-O6-H22 169°; C4-C5-C7-O8 -175°; C5-C7-O8-H24 -172°; hydrogen bond O6-H···O8 2.15 Å | 0.00 |
| 2 | C1-C2-C4-C5 -56°; C2-C4-C5-O6 178°; C4-C5-O6-H22 71°; C4-C5-C7-O8 -63°; C5-C7-O8-H24 -160° | 4.18 |
| 3 | C1-C2-C4-C5 -178°; C2-C4-C5-O6 58°; C4-C5-O6-H22 -178°; C4-C5-C7-O8 -65°; C5-C7-O8-H24 -35°; hydrogen bond O8-H···O6 2.22 Å | 4.69 |
| 4 | C1-C2-C4-C5 63°; C2-C4-C5-O6 61°; C4-C5-O6-H22 -69°; C4-C5-C7-O8 -176°; C5-C7-O8-H24 44°; hydrogen bond O8-H···O6 2.13 Å | 5.61 |
| 5 | C1-C2-C4-C5 -63°; C2-C4-C5-O6 75°; C4-C5-O6-H22 73°; C4-C5-C7-O8 -65°; C5-C7-O8-H24 -160°; hydrogen bond O6-H···O8 2.25 Å | 8.08 |

CC(C)C[C@@H](O)[C@@H](O)[S@@](C)=O

| conformer | shape | energy above the lowest (kJ/mol) |
| --- | --- | --- |
| 1 | C1-C2-C4-C5 -56°; C2-C4-C5-O6 -179°; C4-C5-O6-H22 67°; C4-C5-C7-O8 -173°; C5-C7-O8-H24 33°; hydrogen bond O6-H···O11 1.94 Å; hydrogen bond O8-H···O6 2.07 Å | 0.00 |
| 2 | C1-C2-C4-C5 -65°; C2-C4-C5-O6 78°; C4-C5-O6-H22 66°; C4-C5-C7-O8 -174°; C5-C7-O8-H24 32°; hydrogen bond O6-H···O11 1.92 Å; hydrogen bond O8-H···O6 2.06 Å | 2.69 |
| 3 | C1-C2-C4-C5 -56°; C2-C4-C5-O6 -177°; C4-C5-O6-H22 178°; C4-C5-C7-O8 180°; C5-C7-O8-H24 109°; hydrogen bond O8-H···O11 1.78 Å | 11.20 |
| 4 | C1-C2-C4-C5 -180°; C2-C4-C5-O6 57°; C4-C5-O6-H22 38°; C4-C5-C7-O8 55°; C5-C7-O8-H24 90°; hydrogen bond O8-H···O11 1.88 Å | 12.09 |

CC(C)C[C@@H](O)[C@H](O)[S@@](C)=O

| conformer | shape | energy above the lowest (kJ/mol) |
| --- | --- | --- |
| 1 | C1-C2-C4-C5 -57°; C2-C4-C5-O6 -178°; C4-C5-O6-H22 -173°; C4-C5-C7-O8 -70°; C5-C7-O8-H24 -32°; hydrogen bond O6-H···O11 1.90 Å; hydrogen bond O8-H···O6 2.09 Å | 0.00 |
| 2 | C1-C2-C4-C5 71°; C2-C4-C5-O6 -68°; C4-C5-O6-H22 -165°; C4-C5-C7-O8 -83°; C5-C7-O8-H24 -29°; hydrogen bond O6-H···O11 1.97 Å; hydrogen bond O8-H···O6 2.03 Å | 8.38 |
| 3 | C1-C2-C4-C5 -177°; C2-C4-C5-O6 60°; C4-C5-O6-H22 -64°; C4-C5-C7-O8 -73°; C5-C7-O8-H24 -37°; hydrogen bond O8-H···O6 2.10 Å | 8.74 |
| 4 | C1-C2-C4-C5 62°; C2-C4-C5-O6 -75°; C4-C5-O6-H22 177°; C4-C5-C7-O8 177°; C5-C7-O8-H24 -166°; hydrogen bond O8-H···O11 2.05 Å | 9.37 |
| 5 | C1-C2-C4-C5 57°; C2-C4-C5-O6 69°; C4-C5-O6-H22 170°; C4-C5-C7-O8 -177°; C5-C7-O8-H24 -163°; hydrogen bond O6-H···O8 2.25 Å; hydrogen bond O8-H···O11 2.00 Å | 9.56 |

CC(C)C[C@@H](O)[C@H](O)[S@](C)=O

| conformer | shape | energy above the lowest (kJ/mol) |
| --- | --- | --- |
| 1 | C1-C2-C4-C5 61°; C2-C4-C5-O6 57°; C4-C5-O6-H22 -178°; C4-C5-C7-O8 -74°; C5-C7-O8-H24 -31°; hydrogen bond O6-H···O11 1.91 Å; hydrogen bond O8-H···O6 2.07 Å | 0.00 |
| 2 | C1-C2-C4-C5 -56°; C2-C4-C5-O6 -179°; C4-C5-O6-H22 -177°; C4-C5-C7-O8 -71°; C5-C7-O8-H24 -31°; hydrogen bond O6-H···O11 1.91 Å; hydrogen bond O8-H···O6 2.07 Å | 2.68 |
| 3 | C1-C2-C4-C5 -58°; C2-C4-C5-O6 178°; C4-C5-O6-H22 -177°; C4-C5-C7-O8 -72°; C5-C7-O8-H24 -31°; hydrogen bond O6-H···O11 1.91 Å; hydrogen bond O8-H···O6 2.06 Å | 2.81 |
| 4 | C1-C2-C4-C5 97°; C2-C4-C5-O6 -177°; C4-C5-O6-H22 -177°; C4-C5-C7-O8 -71°; C5-C7-O8-H24 -32°; hydrogen bond O6-H···O11 1.90 Å; hydrogen bond O8-H···O6 2.09 Å | 9.44 |
| 5 | C1-C2-C4-C5 87°; C2-C4-C5-O6 177°; C4-C5-O6-H22 -176°; C4-C5-C7-O8 -70°; C5-C7-O8-H24 -31°; hydrogen bond O6-H···O11 1.89 Å; hydrogen bond O8-H···O6 2.07 Å | 14.81 |